# Conformers, computed (isolated molecules, atoms numbered as in the SMILES, hydrogens last, machine-learned potential, ±0.4 kJ/mol)

## O[C@H](c1ccccc1)C(F)(F)F

conformer: shape | relative energy (kJ/mol)
1: H13-O1-C2-C3 179°; O1-C2-C3-C4 -32°; O1-C2-C9-F10 -174° | 0.00
2: H13-O1-C2-C3 -48°; O1-C2-C3-C4 -39°; O1-C2-C9-F10 -58° | 3.74

## CN[C@]1(B(O)O)C[C@H](Cc2ccccc2)C[C@H]1C(=O)O

1: C1-N2-C3-B4 54°; N2-C3-B4-O5 55°; C3-B4-O5-H25 5°; C3-B4-O6-H26 -179°; C7-C8-C9-C10 60°; hydrogen bond O20-H···N2 1.79 Å | 0.00
2: C1-N2-C3-B4 -55°; N2-C3-B4-O5 -59°; C3-B4-O5-H25 179°; C3-B4-O6-H26 -10°; C7-C8-C9-C10 63°; hydrogen bond O6-H···O19 1.77 Å | 4.03
3: C1-N2-C3-B4 53°; N2-C3-B4-O5 -108°; C3-B4-O5-H25 -11°; C3-B4-O6-H26 -178°; C7-C8-C9-C10 61° | 14.36
4: C1-N2-C3-B4 -67°; N2-C3-B4-O5 -177°; C3-B4-O5-H25 -179°; C3-B4-O6-H26 -176°; C7-C8-C9-C10 176° | 28.11
5: C1-N2-C3-B4 -165°; N2-C3-B4-O5 -152°; C3-B4-O5-H25 -176°; C3-B4-O6-H26 176°; C7-C8-C9-C10 60°; hydrogen bond N2-H···O6 2.22 Å | 28.71

## CN[C@]1(B(O)O)C[C@H](Cc2ccccc2)C[C@@H]1C(=O)O

1: C1-N2-C3-B4 179°; N2-C3-B4-O5 19°; C3-B4-O5-H25 9°; C3-B4-O6-H26 -175°; C7-C8-C9-C10 179°; hydrogen bond O5-H···N2 2.28 Å | 0.00
2: C1-N2-C3-B4 175°; N2-C3-B4-O5 23°; C3-B4-O5-H25 5°; C3-B4-O6-H26 6°; C7-C8-C9-C10 63°; hydrogen bond O5-H···N2 2.27 Å | 7.28
3: C1-N2-C3-B4 64°; N2-C3-B4-O5 -123°; C3-B4-O5-H25 4°; C3-B4-O6-H26 178°; C7-C8-C9-C10 -58°; hydrogen bond O20-H···O6 1.89 Å | 11.73
4: C1-N2-C3-B4 -52°; N2-C3-B4-O5 -51°; C3-B4-O5-H25 -180°; C3-B4-O6-H26 179°; C7-C8-C9-C10 177° | 14.64
5: C1-N2-C3-B4 -58°; N2-C3-B4-O5 -60°; C3-B4-O5-H25 -180°; C3-B4-O6-H26 178°; C7-C8-C9-C10 178° | 15.99

## CN[C@]1(B(O)O)C[C@@H](Cc2ccccc2)C[C@H]1C(=O)O

1: C1-N2-C3-B4 -65°; N2-C3-B4-O5 -36°; C3-B4-O5-H25 -175°; C3-B4-O6-H26 -16°; C7-C8-C9-C10 -179°; hydrogen bond O6-H···O19 1.79 Å | 0.00
2: C1-N2-C3-B4 -81°; N2-C3-B4-O5 -22°; C3-B4-O5-H25 5°; C3-B4-O6-H26 176°; C7-C8-C9-C10 -62°; hydrogen bond O5-H···N2 2.12 Å; hydrogen bond O20-H···O6 1.82 Å | 7.08
3: C1-N2-C3-B4 59°; N2-C3-B4-O5 -112°; C3-B4-O5-H25 -6°; C3-B4-O6-H26 -177°; C7-C8-C9-C10 -61° | 13.53
4: C1-N2-C3-B4 -46°; N2-C3-B4-O5 -70°; C3-B4-O5-H25 -7°; C3-B4-O6-H26 7°; C7-C8-C9-C10 -60° | 19.63
5: C1-N2-C3-B4 60°; N2-C3-B4-O5 -149°; C3-B4-O5-H25 -176°; C3-B4-O6-H26 174°; C7-C8-C9-C10 -180° | 22.27

## CC(=O)NCN(C=O)C[Si](C)(C)C

1: C1-C2-N4-C5 170°; C2-N4-C5-N6 -79°; N4-C5-N6-C7 -67°; C5-N6-C7-O8 -2°; C5-N6-C9-Si10 83° | 0.00
2: C1-C2-N4-C5 -179°; C2-N4-C5-N6 89°; N4-C5-N6-C7 72°; C5-N6-C7-O8 4°; C5-N6-C9-Si10 -72° | 0.35
3: C1-C2-N4-C5 174°; C2-N4-C5-N6 -75°; N4-C5-N6-C7 -70°; C5-N6-C7-O8 1°; C5-N6-C9-Si10 -135° | 1.31
4: C1-C2-N4-C5 -179°; C2-N4-C5-N6 108°; N4-C5-N6-C7 61°; C5-N6-C7-O8 -5°; C5-N6-C9-Si10 69°; hydrogen bond N4-H···O8 2.24 Å | 1.73
5: C1-C2-N4-C5 -178°; C2-N4-C5-N6 81°; N4-C5-N6-C7 -100°; C5-N6-C7-O8 175°; C5-N6-C9-Si10 96° | 7.90

## NCOc1scnc1NC(=O)NC1CCCCCC1

1: H20-N1-C2-O3 60°; N1-C2-O3-C4 180°; C2-O3-C4-S5 108°; N7-C8-N9-C10 121°; C8-N9-C10-O11 -156° | 0.00
2: H20-N1-C2-O3 103°; N1-C2-O3-C4 77°; C2-O3-C4-S5 101°; N7-C8-N9-C10 11°; C8-N9-C10-O11 -179°; hydrogen bond N9-H···N1 2.19 Å; hydrogen bond N12-H···N7 1.99 Å | 1.25
3: H20-N1-C2-O3 -59°; N1-C2-O3-C4 -145°; C2-O3-C4-S5 -74°; N7-C8-N9-C10 129°; C8-N9-C10-O11 9°; hydrogen bond N1-H···O11 2.26 Å | 8.38
4: H20-N1-C2-O3 -65°; N1-C2-O3-C4 63°; C2-O3-C4-S5 78°; N7-C8-N9-C10 -27°; C8-N9-C10-O11 -166°; hydrogen bond N12-H···N7 1.98 Å | 13.79
5: H20-N1-C2-O3 -47°; N1-C2-O3-C4 -52°; C2-O3-C4-S5 -56°; N7-C8-N9-C10 124°; C8-N9-C10-O11 5°; hydrogen bond N1-H···O11 2.10 Å | 15.39